Computed enthalpies of isomers (gas phase, 298.15 K, ±1.1 kJ/mol):

C16H24N3O2P:

isomer	ΔH relative to the lowest isomer listed (kJ/mol)
CN[C@@H]1[C@@H]2NCCC[C@]2(P(C)C)[C@H]1OC(=O)c1cccnc1	0
CN[C@@H]1[C@@H](OC(=O)c2cccnc2)[C@@]2(P(C)C)CCCN[C@@H]12	0
CN[C@@H]1[C@@H]2NCCC[C@@]2(P(C)C)[C@H]1OC(=O)c1cccnc1	82
CN[C@@H]1[C@@H](OC(=O)c2cccnc2)[C@]2(P(C)C)CCCN[C@@H]12	67

C12H20:

isomer	ΔH relative to the lowest isomer listed (kJ/mol)
C1CC1[C@H]1CC[C@H](C2CC2)CC1	0
C1CC1[C@H]1CC[C@@H](C2CC2)CC1	6